# Conformers, computed (gas phase, atoms numbered as in the SMILES, hydrogens last, from a machine-learned potential, ±0.1 kcal/mol)

## FC(F)[C@@H](c1ncc(Cl)cn1)C(F)(F)CCc1ccccc1

| conformer | shape | relative energy (kcal/mol) |
| --- | --- | --- |
| 1 | F1-C2-C4-C5 78°; C2-C4-C5-N6 98°; C2-C4-C12-F13 65°; C4-C12-C15-C16 -59°; C12-C15-C16-C17 79° | 0.00 |
| 2 | F1-C2-C4-C5 72°; C2-C4-C5-N6 82°; C2-C4-C12-F13 68°; C4-C12-C15-C16 -54°; C12-C15-C16-C17 178° | 1.54 |
| 3 | F1-C2-C4-C5 176°; C2-C4-C5-N6 47°; C2-C4-C12-F13 -41°; C4-C12-C15-C16 -178°; C12-C15-C16-C17 -75° | 1.54 |
| 4 | F1-C2-C4-C5 59°; C2-C4-C5-N6 -134°; C2-C4-C12-F13 -41°; C4-C12-C15-C16 -179°; C12-C15-C16-C17 -76° | 1.55 |
| 5 | F1-C2-C4-C5 52°; C2-C4-C5-N6 49°; C2-C4-C12-F13 64°; C4-C12-C15-C16 -55°; C12-C15-C16-C17 -62° | 1.63 |

## COC(=O)OCc1ccc(C(F)(F)F)cc1

| conformer | shape | relative energy (kcal/mol) |
| --- | --- | --- |
| 1 | C1-O2-C3-O4 0°; O2-C3-O5-C6 177°; C3-O5-C6-C7 -83°; O5-C6-C7-C8 100°; C9-C10-C11-F12 -146° | 0.00 |
| 2 | C1-O2-C3-O4 -1°; O2-C3-O5-C6 179°; C3-O5-C6-C7 -179°; O5-C6-C7-C8 -173°; C9-C10-C11-F12 -37° | 0.75 |
| 3 | C1-O2-C3-O4 0°; O2-C3-O5-C6 -180°; C3-O5-C6-C7 -180°; O5-C6-C7-C8 -90°; C9-C10-C11-F12 -151° | 1.06 |
| 4 | C1-O2-C3-O4 -179°; O2-C3-O5-C6 -177°; C3-O5-C6-C7 86°; O5-C6-C7-C8 87°; C9-C10-C11-F12 152° | 3.12 |

## Br[C@@H](Cc1cccs1)c1cccs1

| conformer | shape | relative energy (kcal/mol) |
| --- | --- | --- |
| 1 | Br1-C2-C3-C4 -176°; C2-C3-C4-C5 -97°; Br1-C2-C9-C10 121° | 0.00 |
| 2 | Br1-C2-C3-C4 -173°; C2-C3-C4-C5 88°; Br1-C2-C9-C10 120° | 0.09 |
| 3 | Br1-C2-C3-C4 -62°; C2-C3-C4-C5 106°; Br1-C2-C9-C10 103° | 1.01 |
| 4 | Br1-C2-C3-C4 -67°; C2-C3-C4-C5 -80°; Br1-C2-C9-C10 106° | 1.62 |
| 5 | Br1-C2-C3-C4 75°; C2-C3-C4-C5 -77°; Br1-C2-C9-C10 138° | 1.77 |

## CS(=O)(=O)[C@@H]1C[C@@H](CC(=O)O)N[C@@H]1Cl

| conformer | shape | relative energy (kcal/mol) |
| --- | --- | --- |
| 1 | C1-S2-C5-C6 48°; C6-C7-C8-C9 178°; C7-C8-C9-O10 2°; C8-C9-O11-H24 -180° | 0.00 |
| 2 | C1-S2-C5-C6 162°; C6-C7-C8-C9 178°; C7-C8-C9-O10 0°; C8-C9-O11-H24 180° | 0.66 |
| 3 | C1-S2-C5-C6 -80°; C6-C7-C8-C9 178°; C7-C8-C9-O10 2°; C8-C9-O11-H24 -180° | 1.61 |
| 4 | C1-S2-C5-C6 -82°; C6-C7-C8-C9 61°; C7-C8-C9-O10 -44°; C8-C9-O11-H24 178° | 1.77 |
| 5 | C1-S2-C5-C6 -80°; C6-C7-C8-C9 -64°; C7-C8-C9-O10 93°; C8-C9-O11-H24 177° | 3.47 |

## CS(=O)(=O)[C@@H]1C[C@@H](CC(=O)O)N[C@H]1Cl

| conformer | shape | relative energy (kcal/mol) |
| --- | --- | --- |
| 1 | C1-S2-C5-C6 -87°; C6-C7-C8-C9 177°; C7-C8-C9-O10 -19°; C8-C9-O11-H24 177°; hydrogen bond N12-H···O10 2.25 Å | 0.00 |
| 2 | C1-S2-C5-C6 -180°; C6-C7-C8-C9 178°; C7-C8-C9-O10 -5°; C8-C9-O11-H24 179° | 1.04 |
| 3 | C1-S2-C5-C6 48°; C6-C7-C8-C9 -64°; C7-C8-C9-O10 103°; C8-C9-O11-H24 178° | 1.67 |
| 4 | C1-S2-C5-C6 -168°; C6-C7-C8-C9 54°; C7-C8-C9-O10 -136°; C8-C9-O11-H24 -6°; hydrogen bond O11-H···N12 1.89 Å | 2.80 |
| 5 | C1-S2-C5-C6 -75°; C6-C7-C8-C9 53°; C7-C8-C9-O10 -136°; C8-C9-O11-H24 -5°; hydrogen bond O11-H···N12 1.89 Å | 3.49 |

## CS(=O)(=O)[C@@H]1C[C@H](CC(=O)O)N[C@H]1Cl

| conformer | shape | relative energy (kcal/mol) |
| --- | --- | --- |
| 1 | C1-S2-C5-C6 59°; C6-C7-C8-C9 -179°; C7-C8-C9-O10 7°; C8-C9-O11-H24 -179° | 0.00 |
| 2 | C1-S2-C5-C6 -86°; C6-C7-C8-C9 67°; C7-C8-C9-O10 -7°; C8-C9-O11-H24 179° | 1.31 |
| 3 | C1-S2-C5-C6 60°; C6-C7-C8-C9 -69°; C7-C8-C9-O10 72°; C8-C9-O11-H24 179° | 1.31 |
| 4 | C1-S2-C5-C6 -172°; C6-C7-C8-C9 68°; C7-C8-C9-O10 5°; C8-C9-O11-H24 -180° | 2.22 |
| 5 | C1-S2-C5-C6 53°; C6-C7-C8-C9 58°; C7-C8-C9-O10 -108°; C8-C9-O11-H24 -178° | 2.69 |